**Computed bond dissociation enthalpy by substituent (gas phase, 298.15 K, ±2 kJ/mol)**

substituent: molecule | product | bond dissociation enthalpy (kJ/mol)
- dimethylamino: C#Cc1cccc(C(=O)CN(C)C)c1 | C#Cc1[c]c(C(=O)CN(C)C)ccc1 + [H] | 470.3
- tert-butyl: C#Cc1cccc(C(=O)CC(C)(C)C)c1 | C#Cc1[c]c(C(=O)CC(C)(C)C)ccc1 + [H] | 470.7
- mercapto: C#Cc1cccc(C(=O)CS)c1 | C#Cc1[c]c(C(=O)CS)ccc1 + [H] | 471.7
- acetoxy: C#Cc1cccc(C(=O)COC(C)=O)c1 | C#Cc1[c]c(C(=O)COC(C)=O)ccc1 + [H] | 472.0
- isopropyl: C#Cc1cccc(C(=O)CC(C)C)c1 | C#Cc1[c]c(C(=O)CC(C)C)ccc1 + [H] | 472.3
- trifluoromethyl: C#Cc1cccc(C(=O)CC(F)(F)F)c1 | C#Cc1[c]c(C(=O)CC(F)(F)F)ccc1 + [H] | 472.4
- vinyl: C#Cc1cccc(C(=O)CC=C)c1 | C#Cc1[c]c(C(=O)CC=C)ccc1 + [H] | 472.5
- ethyl: C#Cc1cccc(C(=O)CCC)c1 | C#Cc1[c]c(C(=O)CCC)ccc1 + [H] | 472.6
- methoxy: C#Cc1cccc(C(=O)COC)c1 | C#Cc1[c]c(C(=O)COC)ccc1 + [H] | 472.6
- nitro: C#Cc1cccc(C(=O)C[N+](=O)[O-])c1 | C#Cc1[c]c(C(=O)C[N+](=O)[O-])ccc1 + [H] | 472.7
- cyclopropyl: C#Cc1cccc(C(=O)CC2CC2)c1 | C#Cc1[c]c(C(=O)CC2CC2)ccc1 + [H] | 473.0
- cyano: C#Cc1cccc(C(=O)CC#N)c1 | C#Cc1[c]c(C(=O)CC#N)ccc1 + [H] | 473.1
- aminomethyl: C#Cc1cccc(C(=O)CCN)c1 | C#Cc1[c]c(C(=O)CCN)ccc1 + [H] | 473.1
- hydroxymethyl: C#Cc1cccc(C(=O)CCO)c1 | C#Cc1[c]c(C(=O)CCO)ccc1 + [H] | 473.4
- bromo: C#Cc1cccc(C(=O)CBr)c1 | C#Cc1[c]c(C(=O)CBr)ccc1 + [H] | 473.7
- methoxycarbonyl: C#Cc1cccc(C(=O)CC(=O)OC)c1 | C#Cc1[c]c(C(=O)CC(=O)OC)ccc1 + [H] | 473.8
- formyl: C#Cc1cccc(C(=O)CC=O)c1 | C#Cc1[c]c(C(=O)CC=O)ccc1 + [H] | 473.9
- chloro: C#Cc1cccc(C(=O)CCl)c1 | C#Cc1[c]c(C(=O)CCl)ccc1 + [H] | 474.3
- ethynyl: C#CCC(=O)c1cccc(C#C)c1 | C#CCC(=O)c1[c]c(C#C)ccc1 + [H] | 474.5
- acetamido: C#Cc1cccc(C(=O)CNC(C)=O)c1 | C#Cc1[c]c(C(=O)CNC(C)=O)ccc1 + [H] | 474.9

- aminomethyl: CS(=O)(=O)CCCCN | CS(=O)(=O)[CH]CCCN + [H] | 412.4
- 2-hydroxyethyl: CS(=O)(=O)CCCCCO | CS(=O)(=O)[CH]CCCCO + [H] | 413.4
- dimethoxyphosphoryl: COP(=O)(CCCS(C)(=O)=O)OC | COP(=O)(CC[CH]S(C)(=O)=O)OC + [H] | 415.2
- cyanomethyl: CS(=O)(=O)CCCCC#N | CS(=O)(=O)[CH]CCCC#N + [H] | 415.4
- phenyl: CS(=O)(=O)CCCc1ccccc1 | CS(=O)(=O)[CH]CCc1ccccc1 + [H] | 416.0
- propargyl: C#CCCCCS(C)(=O)=O | C#CCCC[CH]S(C)(=O)=O + [H] | 418.2
- dimethylamino: CN(C)CCCS(C)(=O)=O | CN(C)CC[CH]S(C)(=O)=O + [H] | 418.4
- amino: CS(=O)(=O)CCCN | CS(=O)(=O)[CH]CCN + [H] | 418.5
- ethynyl: C#CCCCS(C)(=O)=O | C#CCC[CH]S(C)(=O)=O + [H] | 418.8
- acetamido: CC(=O)NCCCS(C)(=O)=O | CC(=O)NCC[CH]S(C)(=O)=O + [H] | 418.9
- acetyl: CC(=O)CCCS(C)(=O)=O | CC(=O)CC[CH]S(C)(=O)=O + [H] | 419.7
- vinyl: C=CCCCS(C)(=O)=O | C=CCC[CH]S(C)(=O)=O + [H] | 420.1
- methylthio: CSCCCS(C)(=O)=O | CSCC[CH]S(C)(=O)=O + [H] | 420.9
- methoxycarbonyl: COC(=O)CCCS(C)(=O)=O | COC(=O)CC[CH]S(C)(=O)=O + [H] | 421.2
- mercapto: CS(=O)(=O)CCCS | CS(=O)(=O)[CH]CCS + [H] | 421.2
- methylsulfonyl: CS(=O)(=O)CCCS(C)(=O)=O | CS(=O)(=O)[CH]CCS(C)(=O)=O + [H] | 421.8
- isopropyl: CC(C)CCCS(C)(=O)=O | CC(C)CC[CH]S(C)(=O)=O + [H] | 421.8
- propynyl: CC#CCCCS(C)(=O)=O | CC#CCC[CH]S(C)(=O)=O + [H] | 422.0
- peroxycarboxy: CS(=O)(=O)CCCC(=O)OO | CS(=O)(=O)[CH]CCC(=O)OO + [H] | 422.4
- cyano: CS(=O)(=O)CCCC#N | CS(=O)(=O)[CH]CCC#N + [H] | 423.0

- dimethylamino: CN(C)BCOC(F)(F)F | [BH]N(C)C + [CH2]OC(F)(F)F | 424.5
- isopropenyl: C=C(C)BCOC(F)(F)F | [BH]C(=C)C + [CH2]OC(F)(F)F | 430.5
- 2-hydroxyethyl: OCCBCOC(F)(F)F | [BH]CCO + [CH2]OC(F)(F)F | 431.0
- H: BCOC(F)(F)F | [BH2] + [CH2]OC(F)(F)F | 431.1
- fluoromethyl: FCBCOC(F)(F)F | [BH]CF + [CH2]OC(F)(F)F | 432.6
- 4-aminophenyl: Nc1ccc(BCOC(F)(F)F)cc1 | [BH]c1ccc(N)cc1 + [CH2]OC(F)(F)F | 433.1
- methoxymethyl: COCBCOC(F)(F)F | [BH]COC + [CH2]OC(F)(F)F | 436.7